Tautomeric equilibria (computed, isolated molecules, 298.15 K, ±1.7 kJ/mol):

tautomer A: tautomer B, ΔH (A to B) (kJ/mol), ΔG (A to B) (kJ/mol)
CCN=C(O)C(N)CN: CCNC(=O)C(N)CN, -58, -59
CCNC(O)C(N)=CN: CCNC(=O)C(N)CN, -102, -100
CCNC(O)C(N)C=N: CCNC(=O)C(N)CN, -99, -98
CCNC(O)C(=N)CN: CCNC(=O)C(N)CN, -92, -91